**Isomers of C15H18N5OP (calculated, gas phase, 298.15 K, machine-learned potential, ±0.014 eV)**

isomer: enthalpy above the lowest of these (eV)
- C#Cc1nc(/N=C(/C#N)[C@@H]2CCN(P(C)C)[C@@H](C=C)C2)no1: 0.000
- C#Cc1nc(/N=C(\C#N)[C@@H]2CCN(P(C)C)[C@H](C=C)C2)no1: 0.031
- C#Cc1nc(/N=C(\C#N)[C@@H]2CCN(P(C)C)[C@@H](C=C)C2)no1: 0.030
- C#Cc1nc(/N=C(/C#N)[C@@H]2CCN(P(C)C)[C@H](C=C)C2)no1: 0.112